# Bonds broken and formed (computed, isolated molecules, 298.15 K, bond dissociation enthalpies in kJ/mol, machine-learned potential, ±3 kJ/mol)

OCC(NO)c1ccc2nncnc2c1 + N → NCO + ONCc1ccc2nncnc2c1: ΔH 27 kJ/mol
  broken: C-C in OCC(NO)c1ccc2nncnc2c1 290, N-H in N 449
  formed: C-N in NCO 369, C-H in ONCc1ccc2nncnc2c1 343